Computed conformers (isolated molecules, atoms numbered as in the SMILES, hydrogens last, machine-learned potential, ±0.1 kcal/mol)

FC(F)(F)Oc1cccc(C#Cc2snc3cnncc23)c1

{"conformer": "1", "shape": "F1-C2-O5-C6 59°; C2-O5-C6-C7 -175°", "delta_e_kcal_per_mol": 0.00}
{"conformer": "2", "shape": "F1-C2-O5-C6 56°; C2-O5-C6-C7 -170°", "delta_e_kcal_per_mol": 0.07}
{"conformer": "3", "shape": "F1-C2-O5-C6 -180°; C2-O5-C6-C7 0°", "delta_e_kcal_per_mol": 0.11}
{"conformer": "4", "shape": "F1-C2-O5-C6 61°; C2-O5-C6-C7 0°", "delta_e_kcal_per_mol": 0.58}
{"conformer": "5", "shape": "F1-C2-O5-C6 -180°; C2-O5-C6-C7 180°", "delta_e_kcal_per_mol": 0.79}

FC(F)(F)Oc1cccc(C#Cn2ccnn2)c1

{"conformer": "1", "shape": "F1-C2-O5-C6 60°; C2-O5-C6-C7 -178°", "delta_e_kcal_per_mol": 0.00}
{"conformer": "2", "shape": "F1-C2-O5-C6 60°; C2-O5-C6-C7 1°", "delta_e_kcal_per_mol": 0.13}
{"conformer": "3", "shape": "F1-C2-O5-C6 61°; C2-O5-C6-C7 -180°", "delta_e_kcal_per_mol": 0.29}
{"conformer": "4", "shape": "F1-C2-O5-C6 178°; C2-O5-C6-C7 3°", "delta_e_kcal_per_mol": 0.33}

FC(F)(F)Oc1cccc(CO[C@@H]2CCCCS2)c1

{"conformer": "1", "shape": "F1-C2-O5-C6 61°; C2-O5-C6-C7 94°; C9-C10-C11-O12 33°; C10-C11-O12-C13 -175°; C11-O12-C13-C14 -167°; O12 on C13 axial", "delta_e_kcal_per_mol": 0.00}
{"conformer": "2", "shape": "F1-C2-O5-C6 -180°; C2-O5-C6-C7 179°; C9-C10-C11-O12 153°; C10-C11-O12-C13 -178°; C11-O12-C13-C14 -168°; O12 on C13 axial", "delta_e_kcal_per_mol": 0.02}
{"conformer": "3", "shape": "F1-C2-O5-C6 60°; C2-O5-C6-C7 -93°; C9-C10-C11-O12 -66°; C10-C11-O12-C13 178°; C11-O12-C13-C14 -168°; O12 on C13 axial", "delta_e_kcal_per_mol": 0.15}
{"conformer": "4", "shape": "F1-C2-O5-C6 60°; C2-O5-C6-C7 91°; C9-C10-C11-O12 137°; C10-C11-O12-C13 -104°; C11-O12-C13-C14 -180°; O12 on C13 axial", "delta_e_kcal_per_mol": 0.36}
{"conformer": "5", "shape": "F1-C2-O5-C6 175°; C2-O5-C6-C7 10°; C9-C10-C11-O12 -51°; C10-C11-O12-C13 -105°; C11-O12-C13-C14 180°; O12 on C13 axial", "delta_e_kcal_per_mol": 0.95}

FC(F)(F)Oc1cccc(COc2ncc(OC(F)(F)F)nn2)c1

{"conformer": "1", "shape": "F1-C2-O5-C6 178°; C2-O5-C6-C7 87°; C9-C10-C11-O12 -125°; C10-C11-O12-C13 73°; C11-O12-C13-N14 -174°", "delta_e_kcal_per_mol": 0.00}
{"conformer": "2", "shape": "F1-C2-O5-C6 59°; C2-O5-C6-C7 90°; C9-C10-C11-O12 -119°; C10-C11-O12-C13 74°; C11-O12-C13-N14 -174°", "delta_e_kcal_per_mol": 0.00}
{"conformer": "3", "shape": "F1-C2-O5-C6 178°; C2-O5-C6-C7 -175°; C9-C10-C11-O12 71°; C10-C11-O12-C13 77°; C11-O12-C13-N14 -174°", "delta_e_kcal_per_mol": 0.38}
{"conformer": "4", "shape": "F1-C2-O5-C6 -179°; C2-O5-C6-C7 177°; C9-C10-C11-O12 -115°; C10-C11-O12-C13 76°; C11-O12-C13-N14 -174°", "delta_e_kcal_per_mol": 0.42}
{"conformer": "5", "shape": "F1-C2-O5-C6 -61°; C2-O5-C6-C7 1°; C9-C10-C11-O12 122°; C10-C11-O12-C13 -74°; C11-O12-C13-N14 174°", "delta_e_kcal_per_mol": 0.51}

FC(F)(F)Oc1cccc(Cl)c1

{"conformer": "1", "shape": "F1-C2-O5-C6 -180°; C2-O5-C6-C7 0°", "delta_e_kcal_per_mol": 0.00}
{"conformer": "2", "shape": "F1-C2-O5-C6 60°; C2-O5-C6-C7 -180°", "delta_e_kcal_per_mol": 0.06}

16
FC(F)(F)Oc1cccc(Cl)c1 conformer 1, 0.00 kcal/mol
F 2.34 3.04 -0.50
C 1.39 2.32 0.05
F 1.70 2.13 1.33
F 0.25 3.02 0.02
O 1.30 1.16 -0.64
C 0.38 0.19 -0.28
C -0.52 0.30 0.78
C -1.39 -0.76 1.01
C -1.38 -1.90 0.22
C -0.47 -1.97 -0.82
Cl -0.43 -3.38 -1.83
C 0.41 -0.93 -1.09
H -0.55 1.18 1.41
H -2.09 -0.68 1.83
H -2.06 -2.72 0.41
H 1.12 -0.99 -1.90

16
FC(F)(F)Oc1cccc(Cl)c1 conformer 2, 0.06 kcal/mol
F 0.28 2.52 -1.59
C 0.31 2.65 -0.26
F 1.59 2.54 0.12
F -0.11 3.86 0.04
O -0.49 1.77 0.36
C -0.29 0.41 0.22
C -1.21 -0.37 0.92
C -1.11 -1.75 0.86
C -0.11 -2.36 0.10
C 0.78 -1.55 -0.58
Cl 2.03 -2.28 -1.53
C 0.71 -0.17 -0.54
H -1.97 0.12 1.51
H -1.82 -2.36 1.40
H -0.03 -3.43 0.05
H 1.43 0.42 -1.09

FC(F)(F)Oc1cccc2ncccc12

{"conformer": "1", "shape": "F1-C2-O5-C6 57°; C2-O5-C6-C7 83°", "delta_e_kcal_per_mol": 0.00}
{"conformer": "2", "shape": "F1-C2-O5-C6 62°; C2-O5-C6-C7 -1°", "delta_e_kcal_per_mol": 0.29}
{"conformer": "3", "shape": "F1-C2-O5-C6 46°; C2-O5-C6-C7 44°", "delta_e_kcal_per_mol": 0.54}